## Electron affinities of radicals (computed, gas phase, 298.15 K, ±2 kJ/mol)

radical            anion               electron affinity (kJ/mol)
C#CC[CH]C(=O)C=CO  C#CC[CH-]C(=O)C=CO  228.1
C#CCCC(=O)C=C[O]   C#CCCC(=O)C=C[O-]   293.4
[C]#CCCC(=O)C=CO   [C-]#CCCC(=O)C=CO   309.8